Vibrations of C[C@@H]1N[C@@H](CCN)[C@H](COC(=O)O)CO1, C9H18N2O4, computed (gas phase, harmonic)

Harmonic vibrations (cm^-1): 36, 39, 48, 68, 99, 104, 166, 171, 197, 221, 240, 267, 312, 338, 343, 358, 383, 459, 495, 519, 533, 561, 570, 605, 677, 707, 748, 807, 817, 844, 848, 884, 914, 922, 927, 976, 990, 1044, 1057, 1062, 1089, 1099, 1122, 1140, 1152, 1167, 1170, 1189, 1212, 1225, 1242, 1286, 1303, 1315, 1339, 1353, 1364, 1370, 1382, 1395, 1402, 1416, 1423, 1427, 1440, 1445, 1476, 1485, 1498, 1500, 1506, 1512, 1521, 1667, 1813, 2912, 2985, 2996, 3031, 3050, 3060, 3068, 3079, 3083, 3092, 3101, 3130, 3148, 3168, 3504, 3538, 3589, 3819
Zero-point energy: 180.3 kcal/mol
Entropy at 298.15 K (vibrations below 60 cm^-1 counted as 60): 522.3 J/(mol K)
Rotational constants (GHz): 0.841, 0.403, 0.320